# Computed reaction energies (gas phase, 298.15 K, ±0.03 eV)

reaction                                     type                                heat of reaction (eV)  ΔG (eV)  log10 K
NC(=O)C1CCCC1 + ClCl → NC(=O)C1CCCC1Cl + Cl  chlorination of a saturated carbon  -1.398                 -1.342   22.7